Electron affinities of radicals (computed, gas phase, 298.15 K, ±0.5 kcal/mol)

| radical | anion | electron affinity (kcal/mol) |
| --- | --- | --- |
| O=C(O)[CH]Cc1ccco1 | O=C(O)[CH-]Cc1ccco1 | 43.8 |
| O=C(O)[CH]Cc1cccs1 | O=C(O)[CH-]Cc1cccs1 | 45.6 |
| [O]C(=O)CCc1ccco1 | O=C([O-])CCc1ccco1 | 81.5 |
| [O]C(=O)CCc1cccs1 | O=C([O-])CCc1cccs1 | 82.5 |